Conformers (computed, gas phase, atoms numbered as in the SMILES, hydrogens last, ±0.1 kcal/mol):

CC[C@@H](N)C(=O)NCCc1ccccc1:

{"conformer": "1", "shape": "C1-C2-C3-N4 -63°; C2-C3-N4-H22 -68°; C2-C3-C5-O6 31°; C3-C5-N7-C8 175°; C5-N7-C8-C9 -76°; hydrogen bond N7-H···N4 2.13 Å", "energy_above_the_lowest_kcal_per_mol": 0.00}
{"conformer": "2", "shape": "C1-C2-C3-N4 178°; C2-C3-N4-H22 -50°; C2-C3-C5-O6 88°; C3-C5-N7-C8 -170°; C5-N7-C8-C9 62°; hydrogen bond N7-H···N4 2.16 Å", "energy_above_the_lowest_kcal_per_mol": 0.08}
{"conformer": "3", "shape": "C1-C2-C3-N4 64°; C2-C3-N4-H22 40°; C2-C3-C5-O6 42°; C3-C5-N7-C8 -173°; C5-N7-C8-C9 73°", "energy_above_the_lowest_kcal_per_mol": 0.63}
{"conformer": "4", "shape": "C1-C2-C3-N4 -51°; C2-C3-N4-H22 -40°; C2-C3-C5-O6 76°; C3-C5-N7-C8 -178°; C5-N7-C8-C9 -63°", "energy_above_the_lowest_kcal_per_mol": 1.29}
{"conformer": "5", "shape": "C1-C2-C3-N4 -59°; C2-C3-N4-H22 -41°; C2-C3-C5-O6 73°; C3-C5-N7-C8 -171°; C5-N7-C8-C9 113°; hydrogen bond N7-H···N4 2.13 Å", "energy_above_the_lowest_kcal_per_mol": 1.32}

N#Cc1ccc([C@@H](Cc2ccncc2)N=O)cc1:

{"conformer": "1", "shape": "C5-C6-C7-C8 107°; C6-C7-C8-C9 -61°; C7-C8-C9-C10 96°; C6-C7-N15-O16 135°", "energy_above_the_lowest_kcal_per_mol": 0.00}
{"conformer": "2", "shape": "C5-C6-C7-C8 -70°; C6-C7-C8-C9 -63°; C7-C8-C9-C10 92°; C6-C7-N15-O16 133°", "energy_above_the_lowest_kcal_per_mol": 0.01}
{"conformer": "3", "shape": "C5-C6-C7-C8 -71°; C6-C7-C8-C9 -64°; C7-C8-C9-C10 -82°; C6-C7-N15-O16 -117°", "energy_above_the_lowest_kcal_per_mol": 0.41}
{"conformer": "4", "shape": "C5-C6-C7-C8 -61°; C6-C7-C8-C9 -172°; C7-C8-C9-C10 -90°; C6-C7-N15-O16 120°", "energy_above_the_lowest_kcal_per_mol": 1.05}

O=Cc1c[nH]c(C=O)n1:

{"conformer": "1", "shape": "O1-C2-C3-C4 0°; N5-C6-C7-O8 0°", "energy_above_the_lowest_kcal_per_mol": 0.00}
{"conformer": "2", "shape": "O1-C2-C3-C4 -180°; N5-C6-C7-O8 0°", "energy_above_the_lowest_kcal_per_mol": 3.09}
{"conformer": "3", "shape": "O1-C2-C3-C4 0°; N5-C6-C7-O8 -180°", "energy_above_the_lowest_kcal_per_mol": 6.65}